# Bonds broken and formed (calculated, isolated molecules, 298.15 K, bond dissociation enthalpies in kJ/mol, ±2 kJ/mol)

COC(=O)CC(=O)NCSC + water (O) → CSCNC(=O)O + methyl acetate (COC(C)=O): ΔH -19 kJ/mol
  broken: C-C in COC(=O)CC(=O)NCSC 354, O-H in water (O) 496
  formed: C-O in CSCNC(=O)O 457, C-H in methyl acetate (COC(C)=O) 412